## Computed enthalpies of isomers of C18H32OS (gas phase, 298.15 K, ±0.3 kcal/mol)

| isomer | ΔH relative to the lowest isomer listed (kcal/mol) |
| --- | --- |
| C1CCSC[C@@H](O[C@]23CCCCC[C@H]2CCCC3)CC1 | 0.0 |
| C1CCSC[C@@H](O[C@]23CCCCC[C@@H]2CCCC3)CC1 | 1.7 |
| C1CCSC[C@@H](O[C@@]23CCCCC[C@@H]2CCCC3)CC1 | 3.0 |
| C1CCSC[C@@H](O[C@@]23CCCCC[C@H]2CCCC3)CC1 | 3.1 |